# Computed conformers (gas phase, atoms numbered as in the SMILES, hydrogens last, machine-learned potential, ±0.4 kJ/mol)

## Nc1ccc(CC(=O)/C=C/O)cc1

conformer,shape,relative energy (kJ/mol)
1,H14-N1-C2-C3 27°; C4-C5-C6-C7 117°; C5-C6-C7-O8 123°; C6-C7-C9-C10 -179°; C9-C10-O11-H22 1°,0.00
2,H14-N1-C2-C3 -27°; C4-C5-C6-C7 53°; C5-C6-C7-O8 -99°; C6-C7-C9-C10 -2°; C9-C10-O11-H22 0°,1.01
3,H14-N1-C2-C3 156°; C4-C5-C6-C7 -66°; C5-C6-C7-O8 114°; C6-C7-C9-C10 -179°; C9-C10-O11-H22 -180°,3.51
4,H14-N1-C2-C3 26°; C4-C5-C6-C7 113°; C5-C6-C7-O8 115°; C6-C7-C9-C10 -179°; C9-C10-O11-H22 179°,3.58
5,H14-N1-C2-C3 -27°; C4-C5-C6-C7 -64°; C5-C6-C7-O8 111°; C6-C7-C9-C10 -178°; C9-C10-O11-H22 -179°,3.58

## O=C(/C=C(\O)B(O)O)CBr

conformer,shape,relative energy (kJ/mol)
1,O1-C2-C3-C4 -1°; C3-C4-O5-H12 0°; C3-C4-B6-O7 179°; C4-B6-O7-H13 0°; C4-B6-O8-H14 -180°; hydrogen bond O5-H···O1 1.70 Å,0.00
2,O1-C2-C3-C4 0°; C3-C4-O5-H12 0°; C3-C4-B6-O7 -2°; C4-B6-O7-H13 179°; C4-B6-O8-H14 -180°; hydrogen bond O5-H···O1 1.72 Å,25.55
3,O1-C2-C3-C4 -180°; C3-C4-O5-H12 -180°; C3-C4-B6-O7 178°; C4-B6-O7-H13 180°; C4-B6-O8-H14 -1°; hydrogen bond O5-H···O7 2.11 Å,41.11
4,O1-C2-C3-C4 168°; C3-C4-O5-H12 178°; C3-C4-B6-O7 1°; C4-B6-O7-H13 -180°; C4-B6-O8-H14 179°; hydrogen bond O5-H···O8 2.14 Å,49.97

## O=C(/C=C(\O)B(O)O)CC(F)(F)F

conformer,shape,relative energy (kJ/mol)
1,O1-C2-C3-C4 0°; C3-C4-O5-H15 0°; C3-C4-B6-O7 0°; C4-B6-O7-H16 180°; C4-B6-O8-H17 0°; hydrogen bond O5-H···O1 1.69 Å,0.00
2,O1-C2-C3-C4 0°; C3-C4-O5-H15 0°; C3-C4-B6-O7 0°; C4-B6-O7-H16 180°; C4-B6-O8-H17 0°; hydrogen bond O5-H···O1 1.70 Å,2.09
3,O1-C2-C3-C4 0°; C3-C4-O5-H15 0°; C3-C4-B6-O7 24°; C4-B6-O7-H16 6°; C4-B6-O8-H17 -179°; hydrogen bond O5-H···O1 1.71 Å,18.66
4,O1-C2-C3-C4 -1°; C3-C4-O5-H15 0°; C3-C4-B6-O7 175°; C4-B6-O7-H16 -180°; C4-B6-O8-H17 179°; hydrogen bond O5-H···O1 1.71 Å,25.09

## O=C(/C=C(\O)B(O)O)CC1CC1

conformer,shape,relative energy (kJ/mol)
1,O1-C2-C3-C4 -1°; C3-C4-O5-H14 0°; C3-C4-B6-O7 -1°; C4-B6-O7-H15 -180°; C4-B6-O8-H16 0°; hydrogen bond O5-H···O1 1.68 Å,0.00
2,O1-C2-C3-C4 0°; C3-C4-O5-H14 0°; C3-C4-B6-O7 -179°; C4-B6-O7-H15 0°; C4-B6-O8-H16 -180°; hydrogen bond O5-H···O1 1.67 Å,0.57
3,O1-C2-C3-C4 0°; C3-C4-O5-H14 0°; C3-C4-B6-O7 179°; C4-B6-O7-H15 0°; C4-B6-O8-H16 180°; hydrogen bond O5-H···O1 1.67 Å,0.77
4,O1-C2-C3-C4 0°; C3-C4-O5-H14 0°; C3-C4-B6-O7 -179°; C4-B6-O7-H15 180°; C4-B6-O8-H16 -180°; hydrogen bond O5-H···O1 1.69 Å,27.78

## O=C(/C=C(\O)B(O)O)CC1CCC1

conformer,shape,relative energy (kJ/mol)
1,O1-C2-C3-C4 1°; C3-C4-O5-H15 0°; C3-C4-B6-O7 -180°; C4-B6-O7-H16 0°; C4-B6-O8-H17 180°; hydrogen bond O5-H···O1 1.69 Å,0.00
2,O1-C2-C3-C4 0°; C3-C4-O5-H15 0°; C3-C4-B6-O7 -179°; C4-B6-O7-H16 0°; C4-B6-O8-H17 -180°; hydrogen bond O5-H···O1 1.67 Å,3.11
3,O1-C2-C3-C4 -1°; C3-C4-O5-H15 0°; C3-C4-B6-O7 177°; C4-B6-O7-H16 1°; C4-B6-O8-H17 -1°; hydrogen bond O5-H···O1 1.66 Å,13.03
4,O1-C2-C3-C4 0°; C3-C4-O5-H15 0°; C3-C4-B6-O7 180°; C4-B6-O7-H16 180°; C4-B6-O8-H17 180°; hydrogen bond O5-H···O1 1.68 Å,28.51

## O=C(/C=C(\O)B(O)O)C[C@@H]1CO1

conformer,shape,relative energy (kJ/mol)
1,O1-C2-C3-C4 1°; C3-C4-O5-H14 0°; C3-C4-B6-O7 -1°; C4-B6-O7-H15 180°; C4-B6-O8-H16 0°; hydrogen bond O5-H···O1 1.68 Å,0.00
2,O1-C2-C3-C4 0°; C3-C4-O5-H14 0°; C3-C4-B6-O7 1°; C4-B6-O7-H15 -180°; C4-B6-O8-H16 180°; hydrogen bond O5-H···O1 1.70 Å,27.37
3,O1-C2-C3-C4 0°; C3-C4-O5-H14 0°; C3-C4-B6-O7 -1°; C4-B6-O7-H15 -180°; C4-B6-O8-H16 -180°; hydrogen bond O5-H···O1 1.70 Å,27.41
4,O1-C2-C3-C4 174°; C3-C4-O5-H14 180°; C3-C4-B6-O7 0°; C4-B6-O7-H15 -180°; C4-B6-O8-H16 180°; hydrogen bond O5-H···O8 2.14 Å,52.55